**Reaction thermochemistry, computed (gas phase, 298.15 K, from a machine-learned potential, ±3 kJ/mol)**

| reaction | type | ΔH (kJ/mol) | Gibbs energy of reaction (kJ/mol) |
| --- | --- | --- | --- |
| Nc1ccc(C2=CC3CCC2C3)cc1 + chlorine (ClCl) → Nc1ccc(C2=CC3CCC2C3)cc1Cl + hydrogen chloride (Cl) | chlorination of the aromatic ring | -129.0 | -125.6 |
| Nc1ccc(C2=CC3CCC2C3)cc1 + chlorine (ClCl) → Nc1ccc(C2=CC3(Cl)CCC2C3)cc1 + hydrogen chloride (Cl) | chlorination of a saturated carbon | -135.9 | -133.1 |
| Nc1ccc(C2=CC3CCC2C3)cc1 + water (O) → Nc1ccc(C2C3CCC(C3)C2O)cc1 | addition of water to the C=C bond | -38.8 | 10.1 |
| Nc1ccc(C2=CC3CCC2C3)cc1 + bromine (BrBr) → Nc1ccc(C2(Br)C3CCC(C3)C2Br)cc1 | addition of bromine to the C=C bond | -107.2 | -56.4 |
| Nc1ccc(C2=CC3CCC2C3)cc1 + hydrogen ([H][H]) → Nc1ccc(C2CC3CCC2C3)cc1 | hydrogenation of the C=C bond | -111.9 | -73.6 |
| Nc1ccc(C2=CC3CCC2C3)cc1 + hydrogen bromide (Br) → Nc1ccc(C2(Br)CC3CCC2C3)cc1 | addition of hydrogen bromide to the C=C bond | -69.7 | -22.0 |
| Nc1ccc(C2=CC3CCC2C3)cc1 + nitric acid (O[N+](=O)[O-]) → Nc1ccc(C2=CC3CCC2C3)c([N+](=O)[O-])c1 + water (O) | nitration of the aromatic ring with nitric acid | -115.2 | -107.9 |
| Nc1ccc(C2=CC3CCC2C3)cc1 + nitric acid (O[N+](=O)[O-]) → Nc1ccc(C2=CC3CCC2C3)cc1[N+](=O)[O-] + water (O) | nitration of the aromatic ring with nitric acid | -138.4 | -130.8 |
| Clc1cccc2cc(-c3ccccc3)[nH]c12 + chlorine (ClCl) → Clc1c(-c2ccccc2)[nH]c2c(Cl)cccc12 + hydrogen chloride (Cl) | chlorination of the aromatic ring | -113.4 | -111.2 |
| Clc1cccc2cc(-c3ccccc3)[nH]c12 + nitric acid (O[N+](=O)[O-]) → O=[N+]([O-])c1ccc2cc(-c3ccccc3)[nH]c2c1Cl + water (O) | nitration of the aromatic ring with nitric acid | -104.7 | -97.8 |
| Clc1cccc2cc(-c3ccccc3)[nH]c12 + nitric acid (O[N+](=O)[O-]) → O=[N+]([O-])c1cc(Cl)c2[nH]c(-c3ccccc3)cc2c1 + water (O) | nitration of the aromatic ring with nitric acid | -130.2 | -123.5 |
| Clc1cccc2cc(-c3ccccc3)[nH]c12 + chlorine (ClCl) → Clc1ccccc1-c1cc2cccc(Cl)c2[nH]1 + hydrogen chloride (Cl) | chlorination of the aromatic ring | -116.3 | -112.6 |
| CCc1ccc(Br)o1 + hydrogen chloride (Cl) → CCc1ccc(Cl)o1 + hydrogen bromide (Br) | exchange of bromine for chlorine | 3.2 | 3.2 |
| CCc1ccc(Br)o1 + chlorine (ClCl) → CCc1cc(Cl)c(Br)o1 + hydrogen chloride (Cl) | chlorination of the aromatic ring | -108.4 | -106.5 |
| CCc1ccc(Br)o1 + chlorine (ClCl) → CC(Cl)c1ccc(Br)o1 + hydrogen chloride (Cl) | chlorination of a saturated carbon | -119.7 | -116.1 |
| CCc1ccc(Br)o1 + chlorine (ClCl) → ClCCc1ccc(Br)o1 + hydrogen chloride (Cl) | chlorination of a saturated carbon | -117.4 | -115.5 |
| CCc1ccc(Br)o1 + methane (C) → ethane (CC) + Cc1ccc(Br)o1 | exchange of groups with methane | 10.3 | 7.1 |
| CCc1ccc(Br)o1 + nitric acid (O[N+](=O)[O-]) → CCc1oc(Br)cc1[N+](=O)[O-] + water (O) | nitration of the aromatic ring with nitric acid | -115.8 | -109.2 |
| CCc1ccc(Br)o1 + chlorine (ClCl) → CCc1oc(Br)cc1Cl + hydrogen chloride (Cl) | chlorination of the aromatic ring | -111.2 | -109.3 |
| CCc1ccc(Br)o1 + nitric acid (O[N+](=O)[O-]) → CCc1cc([N+](=O)[O-])c(Br)o1 + water (O) | nitration of the aromatic ring with nitric acid | -106.2 | -100.2 |